Computed bonds broken and formed (isolated molecules, 298.15 K, bond dissociation enthalpies in kJ/mol, ±1.9 kJ/mol)

OCC=CCF + OO (hydrogen peroxide) → OC=CCF + OCO
Broken: C-C in OCC=CCF 411, O-O in OO (hydrogen peroxide) 210
Formed: C-O in OC=CCF 463, C-O in OCO 413
ΔH = 621 - 876 = -255 kJ/mol

CC1CC(=O)N(C=O)C1 + Br (hydrogen bromide) → CC1CC(=O)N(Br)C1 + C=O (formaldehyde)
Broken: N-C in CC1CC(=O)N(C=O)C1 424, Br-H in Br (hydrogen bromide) 365
Formed: N-Br in CC1CC(=O)N(Br)C1 229, C-H in C=O (formaldehyde) 368
ΔH = 789 - 597 = 192 kJ/mol

C[SiH2]CF + C (methane) → CC[SiH2]C + F (hydrogen fluoride)
Broken: C-F in C[SiH2]CF 436, C-H in C (methane) 438
Formed: C-C in CC[SiH2]C 361, F-H in F (hydrogen fluoride) 570
ΔH = 874 - 931 = -57 kJ/mol